Effects of one substituent, computed (gas phase, 298.15 K, machine-learned potential, ±0.5 kcal/mol)

**Bond dissociation enthalpy**

substituent	molecule	product	bond dissociation enthalpy (kcal/mol)
trimethylsilyl	CS(=O)COC(=O)OC[Si](C)(C)C	CS(=O)CO[C]=O + C[Si](C)(C)C[O]	95.0
acetoxy	CC(=O)OCOC(=O)OCS(C)=O	CC(=O)OC[O] + CS(=O)CO[C]=O	98.9
4-cyanophenyl	CS(=O)COC(=O)OCc1ccc(C#N)cc1	CS(=O)CO[C]=O + N#Cc1ccc(C[O])cc1	102.4
H	COC(=O)OCS(C)=O	C[O] + CS(=O)CO[C]=O	102.9
isopropyl	CC(C)COC(=O)OCS(C)=O	CC(C)C[O] + CS(=O)CO[C]=O	103.1
methoxycarbonyl	COC(=O)COC(=O)OCS(C)=O	COC(=O)C[O] + CS(=O)CO[C]=O	103.6
acetamido	CC(=O)NCOC(=O)OCS(C)=O	CC(=O)NC[O] + CS(=O)CO[C]=O	104.1
hydroxymethyl	CS(=O)COC(=O)OCCO	CS(=O)CO[C]=O + [O]CCO	105.9

**Deprotonation enthalpy**

substituent	molecule	product	deprotonation enthalpy (kcal/mol)
carboxy	Nc1cccc(C(=O)NCC(=O)O)c1	Nc1cccc(C(=O)[N-]CC(=O)O)c1	335.1
methylsulfonyl	CS(=O)(=O)CNC(=O)c1cccc(N)c1	CS(=O)(=O)C[N-]C(=O)c1cccc(N)c1	338.1
cyano	N#CCNC(=O)c1cccc(N)c1	N#CC[N-]C(=O)c1cccc(N)c1	339.0
mercapto	Nc1cccc(C(=O)NCS)c1	Nc1cccc(C(=O)[N-]CS)c1	346.5
acetyl	CC(=O)CNC(=O)c1cccc(N)c1	CC(=O)C[N-]C(=O)c1cccc(N)c1	347.1
hydroxy	Nc1cccc(C(=O)NCO)c1	Nc1cccc(C(=O)[N-]CO)c1	348.3
acetoxy	CC(=O)OCNC(=O)c1cccc(N)c1	CC(=O)OC[N-]C(=O)c1cccc(N)c1	349.6
amino	NCNC(=O)c1cccc(N)c1	NC[N-]C(=O)c1cccc(N)c1	351.6